Heats of reaction, calculated (isolated molecules, 298.15 K, ±0.5 kcal/mol)

reaction                            heat of reaction (kcal/mol)  Gibbs energy of reaction (kcal/mol)
O=Cc1ccns1 + [H][H] -> OCc1ccns1    -15.5                        -7.3
O=Cc1ccns1 + NO -> ON=Cc1ccns1 + O  -15.3                        -13.5